Computed bonds broken and formed (gas phase, 298.15 K, bond dissociation enthalpies in kcal/mol, ±0.6 kcal/mol)

FC(F)(F)c1c[nH]c2ccccc12 + chlorine, ClCl -> FC(F)(F)c1c[nH]c2cc(Cl)ccc12 + hydrogen chloride, Cl; broken C-H in FC(F)(F)c1c[nH]c2ccccc12 113.1, Cl-Cl in chlorine, ClCl 57.8; formed C-Cl in FC(F)(F)c1c[nH]c2cc(Cl)ccc12 96.9, H-Cl in hydrogen chloride, Cl 103.0; ΔH 170.9 - 199.9 = -29.0 kcal/mol